Bonds broken and formed (calculated, gas phase, 298.15 K, bond dissociation enthalpies in kJ/mol, ±3 kJ/mol)

COCNC(=O)c1cccc(SC)c1 + hydrogen bromide, Br -> COCBr + CSc1cccc(C(N)=O)c1; broken C-N in COCNC(=O)c1cccc(SC)c1 397, Br-H in hydrogen bromide, Br 365; formed C-Br in COCBr 290, N-H in CSc1cccc(C(N)=O)c1 462; ΔH 762 - 752 = 10 kJ/mol